Tautomeric equilibria (computed, isolated molecules, 298.15 K, ±0.5 kcal/mol)

tautomer A,tautomer B,ΔH (A to B) (kcal/mol),ΔG (A to B) (kcal/mol)
COP(=O)(CC(O)=NCS)OC,COP(=O)(CC(=O)NCS)OC,-15.1,-15.6
COP(=O)(C=C(O)NCS)OC,COP(=O)(CC(=O)NCS)OC,-10.1,-11.1
OCC=C(O)OCCO,O=C(CCO)OCCO,-26.3,-26.1
O=[N+]([O-])c1cccc2c1CC(=S)C=C2,O=[N+]([O-])c1cccc2ccc(S)cc12,-15.8,-16.0
COCC(O)=NC=C(O)O,COCC(=O)NCC(=O)O,-31.4,-31.3
COC=C(O)NC=C(O)O,COCC(=O)NCC(=O)O,-46.7,-46.1
COC=C(O)NCC(=O)O,COCC(=O)NCC(=O)O,-26.2,-26.1
COCC(=O)NC=C(O)O,COCC(=O)NCC(=O)O,-19.1,-19.6
N#CCCC(C=C(O)O)CN,N#CCCC(CN)CC(=O)O,-20.9,-20.7
CN(C)CNC(O)=NC=C(O)O,CN(C)CNC(=O)NCC(=O)O,-36.8,-36.7
CN(C)CN=C(O)NCC(=O)O,CN(C)CNC(=O)NCC(=O)O,-11.1,-11.6
CN(C)CNC(O)=NCC(=O)O,CN(C)CNC(=O)NCC(=O)O,-15.0,-14.9
CN(C)CN=C(O)NC=C(O)O,CN(C)CNC(=O)NCC(=O)O,-38.3,-38.3